Bond dissociation enthalpy by substituent (calculated, gas phase, 298.15 K, machine-learned potential, ±3 kJ/mol)

substituent: molecule, product, bond dissociation enthalpy (kJ/mol)
- vinyl: C=Cc1cccc2cc(C(C)(C)C)[nH]c12, C=Cc1c[c]cc2cc(C(C)(C)C)[nH]c12 + [H], 473
- chloro: CC(C)(C)c1cc2cccc(Cl)c2[nH]1, CC(C)(C)c1cc2c[c]cc(Cl)c2[nH]1 + [H], 473
- ethynyl: C#Cc1cccc2cc(C(C)(C)C)[nH]c12, C#Cc1c[c]cc2cc(C(C)(C)C)[nH]c12 + [H], 473
- carbamoyl: CC(C)(C)c1cc2cccc(C(N)=O)c2[nH]1, CC(C)(C)c1cc2c[c]cc(C(N)=O)c2[nH]1 + [H], 473
- fluoro: CC(C)(C)c1cc2cccc(F)c2[nH]1, CC(C)(C)c1cc2c[c]cc(F)c2[nH]1 + [H], 474